## Heart of single atoms of H, O and S, H6S7O6, computed

Start (Å):
O (0.59, 2.28, 0.05); O (1.45, 2.77, 0.01); S (2.70, 2.80, 0.00); H (3.59, 1.92, 0.09); S (3.89, 1.03, 0.05); S (3.56, -0.16, 0.10); O (2.81, -1.15, -0.04); H (1.99, -1.94, 0.06); O (1.09, -2.76, -0.14); S (0.39, -3.65, -0.03); O (-1.01, -2.65, 0.07); S (-1.96, -1.85, 0.01); H (-2.83, -1.13, -0.09); H (-3.59, -0.12, 0.03); H (-3.78, 0.81, -0.14); S (-3.66, 1.88, -0.08); H (-2.69, 2.71, -0.03); O (-1.36, 2.79, 0.05); S (-0.52, 2.23, 0.04)

Relaxed: H2S2O, S2O2, SO2, H2S (hydrogen sulfide), SO and H2 (hydrogen)
Energy released: 112.7 eV, ±2%

Heated to 2200 K, 1.5 ps at each temperature: H2S2O, 2 SO2 (sulfur dioxide), S2O, H2S and H2